**Conformers (computed, gas phase, atoms numbered as in the SMILES, hydrogens last, ±0.1 kcal/mol)**

N#CC/C=C/CF

conformer: shape, ΔE (kcal/mol)
1: C2-C3-C4-C5 0°; C4-C5-C6-F7 0°, 0.00
2: C2-C3-C4-C5 -2°; C4-C5-C6-F7 119°, 0.84
3: C2-C3-C4-C5 120°; C4-C5-C6-F7 -2°, 1.37

N#CC/C=C\Oc1ccccc1

1: C2-C3-C4-C5 -131°; C4-C5-O6-C7 150°; C5-O6-C7-C8 -30°, 0.00
2: C2-C3-C4-C5 122°; C4-C5-O6-C7 154°; C5-O6-C7-C8 151°, 0.18
3: C2-C3-C4-C5 112°; C4-C5-O6-C7 157°; C5-O6-C7-C8 -31°, 0.21

N#CC/C=C/[N+](=O)[O-]

1: C2-C3-C4-C5 0°; C4-C5-N6-O7 180°, 0.00
2: C2-C3-C4-C5 124°; C4-C5-N6-O7 179°, 1.28

N#CCC/C=C/C(=O)O

1: C2-C3-C4-C5 -180°; C3-C4-C5-C6 0°; C5-C6-C7-O8 0°; C6-C7-O9-H16 180°, 0.00
2: C2-C3-C4-C5 66°; C3-C4-C5-C6 -114°; C5-C6-C7-O8 1°; C6-C7-O9-H16 179°, 0.11
3: C2-C3-C4-C5 -62°; C3-C4-C5-C6 -120°; C5-C6-C7-O8 -179°; C6-C7-O9-H16 -180°, 0.24
4: C2-C3-C4-C5 67°; C3-C4-C5-C6 1°; C5-C6-C7-O8 1°; C6-C7-O9-H16 -180°, 0.29
5: C2-C3-C4-C5 179°; C3-C4-C5-C6 119°; C5-C6-C7-O8 -180°; C6-C7-O9-H16 -180°, 0.40

N#CCC/C=C\C(=O)O

1: C2-C3-C4-C5 59°; C3-C4-C5-C6 87°; C5-C6-C7-O8 -13°; C6-C7-O9-H16 179°, 0.00
2: C2-C3-C4-C5 175°; C3-C4-C5-C6 86°; C5-C6-C7-O8 -13°; C6-C7-O9-H16 180°, 0.71
3: C2-C3-C4-C5 -62°; C3-C4-C5-C6 111°; C5-C6-C7-O8 5°; C6-C7-O9-H16 179°, 1.38
4: C2-C3-C4-C5 59°; C3-C4-C5-C6 94°; C5-C6-C7-O8 165°; C6-C7-O9-H16 -179°, 2.09
5: C2-C3-C4-C5 65°; C3-C4-C5-C6 -108°; C5-C6-C7-O8 -180°; C6-C7-O9-H16 178°, 2.81

N#CCC/C=C/C(F)F

1: C2-C3-C4-C5 60°; C3-C4-C5-C6 118°; C5-C6-C7-F8 120°, 0.00
2: C2-C3-C4-C5 180°; C3-C4-C5-C6 0°; C5-C6-C7-F8 122°, 0.45
3: C2-C3-C4-C5 -178°; C3-C4-C5-C6 -116°; C5-C6-C7-F8 123°, 0.50
4: C2-C3-C4-C5 -64°; C3-C4-C5-C6 113°; C5-C6-C7-F8 -6°, 0.60
5: C2-C3-C4-C5 -66°; C3-C4-C5-C6 -1°; C5-C6-C7-F8 5°, 0.90